## Conformers, calculated (gas phase, atoms numbered as in the SMILES, hydrogens last, ±0.1 kcal/mol)

### COP(=O)(CCCC=O)OC

conformer: shape | energy above the lowest (kcal/mol)
1: C1-O2-P3-O4 35°; O2-P3-C5-C6 -177°; P3-C5-C6-C7 -65°; C5-C6-C7-C8 -66°; C6-C7-C8-O9 -2° | 0.00
2: C1-O2-P3-O4 -36°; O2-P3-C5-C6 -166°; P3-C5-C6-C7 -60°; C5-C6-C7-C8 -64°; C6-C7-C8-O9 -8° | 0.88
3: C1-O2-P3-O4 -35°; O2-P3-C5-C6 34°; P3-C5-C6-C7 59°; C5-C6-C7-C8 62°; C6-C7-C8-O9 9° | 1.78
4: C1-O2-P3-O4 175°; O2-P3-C5-C6 180°; P3-C5-C6-C7 68°; C5-C6-C7-C8 69°; C6-C7-C8-O9 3° | 1.87
5: C1-O2-P3-O4 50°; O2-P3-C5-C6 53°; P3-C5-C6-C7 180°; C5-C6-C7-C8 -179°; C6-C7-C8-O9 1° | 2.04

### c1cc(N[C@H]2NCCCCCO2)cc(O[C@H]2CCCNC2)c1

1: C2-C3-N4-C5 -10°; C3-N4-C5-N6 179°; C13-C14-O15-C16 -4°; C14-O15-C16-C17 164°; O15 on C16 axial | 0.00
2: C2-C3-N4-C5 -22°; C3-N4-C5-N6 90°; C13-C14-O15-C16 -172°; C14-O15-C16-C17 74°; O15 on C16 axial | 2.21
3: C2-C3-N4-C5 96°; C3-N4-C5-N6 60°; C13-C14-O15-C16 5°; C14-O15-C16-C17 75°; O15 on C16 axial | 4.10
4: C2-C3-N4-C5 96°; C3-N4-C5-N6 62°; C13-C14-O15-C16 -3°; C14-O15-C16-C17 162°; O15 on C16 axial | 4.47
5: C2-C3-N4-C5 -18°; C3-N4-C5-N6 -178°; C13-C14-O15-C16 -90°; C14-O15-C16-C17 -67°; O15 on C16 axial | 5.72

### c1cc(N[C@H]2NCCCCCO2)cc(O[C@@H]2CCCNC2)c1

1: C2-C3-N4-C5 173°; C3-N4-C5-N6 177°; C13-C14-O15-C16 -173°; C14-O15-C16-C17 -165°; O15 on C16 equatorial | 0.00
2: C2-C3-N4-C5 -13°; C3-N4-C5-N6 179°; C13-C14-O15-C16 -10°; C14-O15-C16-C17 -74°; O15 on C16 equatorial | 0.52
3: C2-C3-N4-C5 -24°; C3-N4-C5-N6 79°; C13-C14-O15-C16 173°; C14-O15-C16-C17 -76°; O15 on C16 equatorial | 2.27
4: C2-C3-N4-C5 -128°; C3-N4-C5-N6 165°; C13-C14-O15-C16 168°; C14-O15-C16-C17 -71°; O15 on C16 axial | 2.54
5: C2-C3-N4-C5 24°; C3-N4-C5-N6 66°; C13-C14-O15-C16 -175°; C14-O15-C16-C17 -163°; O15 on C16 equatorial | 3.67

### C[S@](=O)CC[C@@H](Cl)C1CCC1

1: C1-S2-C4-C5 171°; S2-C4-C5-C6 63°; C4-C5-C6-Cl7 61°; C5-C6-C8-C9 171° | 0.00
2: C1-S2-C4-C5 170°; S2-C4-C5-C6 66°; C4-C5-C6-Cl7 61°; C5-C6-C8-C9 -64° | 0.77
3: C1-S2-C4-C5 167°; S2-C4-C5-C6 63°; C4-C5-C6-Cl7 65°; C5-C6-C8-C9 75° | 0.82
4: C1-S2-C4-C5 77°; S2-C4-C5-C6 83°; C4-C5-C6-Cl7 68°; C5-C6-C8-C9 69° | 0.98
5: C1-S2-C4-C5 176°; S2-C4-C5-C6 -177°; C4-C5-C6-Cl7 -63°; C5-C6-C8-C9 168° | 0.99

### O=C(O)CC(=O)O[N+](=O)[O-]

1: O1-C2-O3-H11 0°; O1-C2-C4-C5 1°; C2-C4-C5-O6 -98°; C4-C5-O7-N8 -179°; C5-O7-N8-O9 89° | 0.00
2: O1-C2-O3-H11 3°; O1-C2-C4-C5 -114°; C2-C4-C5-O6 23°; C4-C5-O7-N8 -178°; C5-O7-N8-O9 92° | 0.20
3: O1-C2-O3-H11 1°; O1-C2-C4-C5 -142°; C2-C4-C5-O6 -118°; C4-C5-O7-N8 -179°; C5-O7-N8-O9 -91° | 0.28
4: O1-C2-O3-H11 -1°; O1-C2-C4-C5 140°; C2-C4-C5-O6 -67°; C4-C5-O7-N8 -180°; C5-O7-N8-O9 -92° | 0.43

### ONC1CCCCCC1

1: H10-O1-N2-C3 -127°; O1-N2-C3-C4 76° | 0.00
2: H10-O1-N2-C3 124°; O1-N2-C3-C4 165° | 0.89
3: H10-O1-N2-C3 126°; O1-N2-C3-C4 52° | 1.49
4: H10-O1-N2-C3 124°; O1-N2-C3-C4 54° | 1.50
5: H10-O1-N2-C3 125°; O1-N2-C3-C4 60° | 1.57